## Enthalpies of homolysis of CN(C)CNC(=O)c1cccc(F)c1, computed (isolated molecules, 298.15 K, from a machine-learned potential, ±0.03 eV)

| bond | radicals formed | enthalpy of homolysis (eV) |
| --- | --- | --- |
| C-F | CN(C)CNC(=O)c1c[c]ccc1 + [F] | 5.478 |
| C-H | CN(C)CNC(=O)c1cc[c]c(F)c1 + [H] | 5.006 |
| C-H | CN(C)CNC(=O)c1[c]c(F)ccc1 + [H] | 4.916 |
| C-H | CN(C)CNC(=O)c1c[c]cc(F)c1 + [H] | 4.906 |
| C-H | CN(C)CNC(=O)c1[c]ccc(F)c1 + [H] | 4.843 |
| N-H | CN(C)C[N]C(=O)c1cccc(F)c1 + [H] | 4.623 |
| C-C | CN(C)CN[C]=O + Fc1c[c]ccc1 | 4.354 |
| C-N | CN(C)C[NH] + O=[C]c1cccc(F)c1 | 4.215 |
| C-H | CN(C)[CH]NC(=O)c1cccc(F)c1 + [H] | 4.008 |
| C-H | [CH2]N(C)CNC(=O)c1cccc(F)c1 + [H] | 3.989 |
| C-N | [CH2]N(C)C + [NH]C(=O)c1cccc(F)c1 | 3.869 |
| C-N | [CH3] + C[N]CNC(=O)c1cccc(F)c1 | 3.447 |
| C-N | C[N]C + [CH2]NC(=O)c1cccc(F)c1 | 3.277 |